## Reaction energies, computed (gas phase, 298.15 K, machine-learned potential, ±0.6 kcal/mol)

reaction: ΔH (kcal/mol)
CC(=O)C=C(O)S + CN → CN=C(C)C=C(O)S + O: -1.2
CC(=O)C=C(O)S + [H][H] → CC(=O)CC(O)S: -13.7
CC(=O)C=C(O)S + Br → CC(=O)C(Br)C(O)S: 2.3
CC(=O)C=C(O)S + O → CC(=O)C(O)C(O)S: 3.7
CC(=O)C=C(O)S + O → CC(=O)CC(O)(O)S: -3.8
CC(=O)C=C(O)S + Cl → CC(=O)C(Cl)C(O)S: 4.1
CC(=O)C=C(O)S + C#N → CC(O)(C#N)C=C(O)S: 3.7
CC(=O)C=C(O)S + Br → CC(=O)CC(O)(S)Br: -2.1
CC(=O)C=C(O)S(C)(=O)=O + Cl → CC(=O)CC(O)(Cl)S(C)(=O)=O: -9.2
CC(=O)C=C(O)S(C)(=O)=O + ClCl → CC(=O)C=C(O)S(=O)(=O)CCl + Cl: -22.6
CC(=O)C=C(O)S(C)(=O)=O + ClCl → CS(=O)(=O)C(O)=CC(=O)CCl + Cl: -23.3
CC(=O)C=C(O)S(C)(=O)=O + O → CC(=O)CC(O)(O)S(C)(=O)=O: -13.2
CC(=O)C=C(O)S(C)(=O)=O + C → CC=C(O)S(C)(=O)=O + CC=O: 14.3
CC(=O)C=C(O)S(C)(=O)=O + NO → CC(C=C(O)S(C)(=O)=O)=NO + O: -9.6
CC(=O)C=C(O)S(C)(=O)=O + CO → COC(C)(O)C=C(O)S(C)(=O)=O: -0.6
CC(=O)C=C(O)S(C)(=O)=O + CN → CN=C(C)C=C(O)S(C)(=O)=O + O: -1.9